Computed reaction enthalpies from bond strengths (isolated molecules, 298.15 K, bond dissociation enthalpies in kJ/mol, machine-learned potential, ±1.8 kJ/mol):

C#CCC(=N)N + hydrogen chloride (Cl) → N=C(N)CCl + acetylene (C#C)
Broken: C-C in C#CCC(=N)N 494, Cl-H in hydrogen chloride (Cl) 431
Formed: C-Cl in N=C(N)CCl 320, C-H in acetylene (C#C) 557
ΔH = 925 - 877 = 48 kJ/mol